Calculated forces (kcal/mol/Å, ±0.2) and positions (Å), a distorted molecule. Atoms in the order of the SMILES, hydrogens last

NCC/N=C\c1cccs1:

Energy above the relaxed shape: 28.9 kcal/mol

{"atoms": ["N", "C", "C", "N", "C", "C", "C", "C", "C", "S", "H", "H", "H", "H", "H", "H", "H", "H", "H", "H"],
 "forces": [[-64.1, 28.0, 37.0], [53.5, -90.5, -4.0], [41.3, 27.9, -51.2], [-94.0, -66.7, -10.4], [71.6, 73.2, 60.4], [40.8, -11.7, -8.3], [-117.2, -2.6, 17.2], [85.5, -27.4, -46.6], [7.7, 35.6, 42.1], [0.3, -11.1, -22.0], [11.0, -40.2, -62.5], [44.5, 16.0, 19.0], [-50.9, 45.6, -13.7], [-5.4, 31.3, 35.6], [-2.4, -27.8, 8.7], [-10.4, 11.3, -2.6], [8.9, -7.5, -22.2], [16.3, 6.4, 12.0], [-21.5, 21.6, 19.6], [-15.6, -11.5, -8.0]],
 "positions": [[-2.51, -2.437, 0.006], [-2.201, -1.417, -1.038], [-0.987, -0.697, -0.547], [-1.256, 0.133, 0.556], [-0.474, 0.86, 1.124], [0.927, 1.158, 0.77], [1.86, 0.606, -0.187], [3.042, 1.258, -0.182], [3.196, 2.2, 0.761], [1.77, 2.363, 1.725], [-2.711, -1.844, 0.944], [-3.474, -2.839, -0.264], [-2.973, -0.782, -1.218], [-1.972, -2.042, -2.0], [-0.636, 0.047, -1.342], [-0.176, -1.432, -0.336], [-0.839, 1.404, 2.044], [1.476, -0.102, -0.935], [3.869, 0.875, -0.853], [4.084, 2.797, 1.028]]}